## Geometry and vibrations, calculated (gas phase, Å, at the energy minimum)

### CO[C@@H]1NC[C@H](Br)[C@@H]1OC(F)(F)F, C6H9BrF3NO2

Vibrational wavenumbers, cm⁻¹: 26, 48, 53, 81, 113, 140, 167, 186, 226, 266, 340, 365, 387, 454, 482, 497, 572, 630, 648, 680, 694, 797, 836, 891, 926, 983, 995, 1006, 1059, 1110, 1145, 1155, 1164, 1186, 1192, 1224, 1231, 1253, 1264, 1278, 1301, 1321, 1342, 1388, 1390, 1421, 1461, 1484, 1500, 1524, 1526, 3015, 3043, 3056, 3089, 3105, 3112, 3150, 3151, 3563
Zero-point energy: 429 kJ/mol
Entropy at 298.15 K (vibrations below 60 cm^-1 counted as 60): 482.6 J/(mol K)
Rotational constants (GHz): 0.677, 0.527, 0.393

22
CO[C@@H]1NC[C@H](Br)[C@@H]1OC(F)(F)F C6H9BrF3NO2
H -0.132 2.509 -1.458
C 2.550 0.508 0.220
Br -1.366 0.250 2.407
H 2.470 -0.505 0.608
C -1.454 1.778 -0.031
N -0.561 1.635 -1.190
F 0.423 -3.398 1.242
H -2.415 2.183 -0.340
F -0.133 -3.194 -0.828
H -1.032 2.412 0.748
H 3.169 1.102 0.885
O 0.226 -1.405 0.446
H 0.993 0.328 -1.702
O 1.287 1.152 0.162
C -0.257 -2.654 0.393
H -0.981 -0.925 -1.154
H 3.014 0.480 -0.771
F -1.555 -2.720 0.703
H -2.570 -0.083 0.308
C 0.416 0.654 -0.832
C -1.587 0.336 0.485
C -0.506 -0.441 -0.301

### CO[C@@H]1NC[C@H](Br)[C@H]1OC(F)(F)F, C6H9BrF3NO2

Vibrational wavenumbers, cm⁻¹: 21, 35, 57, 106, 120, 147, 175, 208, 229, 263, 299, 338, 419, 432, 471, 510, 588, 632, 652, 681, 725, 772, 814, 897, 940, 953, 1004, 1023, 1088, 1098, 1116, 1139, 1161, 1186, 1200, 1210, 1219, 1240, 1274, 1280, 1311, 1313, 1346, 1356, 1394, 1428, 1452, 1478, 1497, 1508, 1523, 3015, 3047, 3074, 3098, 3108, 3119, 3147, 3155, 3542
Zero-point energy: 428 kJ/mol
Entropy at 298.15 K (vibrations below 60 cm^-1 counted as 60): 481.4 J/(mol K)
Rotational constants (GHz): 0.632, 0.451, 0.301

22
CO[C@@H]1NC[C@H](Br)[C@H]1OC(F)(F)F C6H9BrF3NO2
C 0.094 -1.178 -1.797
H -0.334 -1.660 -2.671
C 0.041 0.344 -1.868
H 1.124 -1.513 -1.681
C -0.277 -0.472 0.386
N -0.657 -1.493 -0.582
C -0.404 2.707 0.798
F -0.363 2.065 1.971
Br 1.388 1.118 -3.019
O -0.719 1.894 -0.221
O 0.847 -0.865 1.122
C 0.581 -1.965 1.975
H 0.288 -2.842 1.400
H -0.916 0.682 -2.258
F 0.785 3.290 0.638
H 1.497 -2.166 2.520
H -0.214 -1.714 2.683
H -1.119 -0.255 1.049
H -1.653 -1.452 -0.756
C 0.160 0.777 -0.414
H 1.179 1.049 -0.147
F -1.326 3.649 0.871

### C=C/C=C(/C(=O)OC(F)(F)F)c1ccc(C)cc1, C13H11F3O2

Vibrational wavenumbers, cm⁻¹: 23, 24, 39, 52, 54, 91, 102, 117, 157, 186, 210, 218, 235, 312, 340, 365, 380, 414, 432, 436, 487, 526, 535, 568, 627, 648, 665, 677, 708, 738, 772, 803, 832, 849, 854, 880, 940, 956, 968, 977, 987, 1008, 1015, 1032, 1043, 1065, 1133, 1167, 1185, 1207, 1234, 1246, 1263, 1274, 1298, 1309, 1322, 1342, 1399, 1418, 1436, 1461, 1497, 1500, 1556, 1611, 1629, 1665, 1676, 1818, 3040, 3108, 3130, 3149, 3172, 3176, 3185, 3189, 3194, 3201, 3247
Zero-point energy: 561 kJ/mol
Entropy at 298.15 K (vibrations below 60 cm^-1 counted as 60): 559.8 J/(mol K)
Rotational constants (GHz): 0.680, 0.220, 0.178

29
C=C/C=C(/C(=O)OC(F)(F)F)c1ccc(C)cc1 C13H11F3O2
C -2.690 0.303 0.312
C 0.284 -0.178 0.159
H 1.116 -1.432 -1.374
C 1.700 -1.829 1.951
H -0.334 0.893 1.912
C 0.939 -0.758 2.415
C 0.242 0.058 1.534
H -2.270 1.606 -1.355
F -0.876 3.433 -4.327
H 0.894 -0.557 3.478
O -0.505 2.118 -2.661
H 2.554 -3.715 2.527
C 2.478 -2.695 2.900
H 2.330 -2.883 0.192
C 0.297 1.305 -1.864
H -2.281 -0.458 0.963
F 1.039 3.569 -3.368
H 2.007 -2.723 3.881
C -0.481 0.686 -0.768
O 1.461 1.149 -2.078
C -3.986 0.636 0.399
H -4.411 1.398 -0.241
C 0.078 2.736 -3.730
C 1.057 -1.241 -0.312
C -1.807 0.922 -0.656
H -4.642 0.157 1.109
F 0.570 1.870 -4.602
C 1.746 -2.056 0.575
H 3.491 -2.313 3.029

### C=C/C=C(\C(=O)OC(F)(F)F)c1ccc(C)cc1, C13H11F3O2

Vibrational wavenumbers, cm⁻¹: 23, 26, 41, 46, 57, 90, 112, 123, 151, 161, 203, 243, 283, 308, 334, 352, 378, 414, 419, 429, 467, 530, 561, 576, 608, 630, 650, 667, 713, 735, 786, 807, 833, 851, 863, 906, 938, 954, 958, 968, 986, 1000, 1010, 1030, 1042, 1065, 1136, 1152, 1207, 1213, 1240, 1246, 1260, 1285, 1296, 1306, 1324, 1341, 1373, 1418, 1436, 1459, 1496, 1501, 1553, 1612, 1628, 1663, 1672, 1820, 3040, 3107, 3130, 3147, 3150, 3171, 3173, 3187, 3191, 3218, 3248
Zero-point energy: 561 kJ/mol
Entropy at 298.15 K (vibrations below 60 cm^-1 counted as 60): 559.1 J/(mol K)
Rotational constants (GHz): 0.465, 0.302, 0.199

29
C=C/C=C(\C(=O)OC(F)(F)F)c1ccc(C)cc1 C13H11F3O2
C 3.293 -1.750 -2.934
O 2.663 1.827 -0.767
F -0.371 4.293 -0.086
O 0.487 2.339 -0.387
C 1.539 1.457 -0.606
F 1.281 4.139 -1.446
H -3.002 -2.141 -0.017
H 4.136 -1.638 -3.599
H -4.095 -2.294 2.130
C 1.030 0.064 -0.623
H -4.336 -0.601 2.549
C -1.424 -0.187 2.238
C 0.773 3.673 -0.317
H 0.421 0.841 1.912
H 1.251 -1.875 -1.327
F 1.608 3.953 0.673
C 1.659 -0.870 -1.372
H 2.862 -2.737 -2.835
H 3.246 0.271 -2.349
H -1.519 0.177 3.253
C -3.607 -1.411 2.537
C 2.798 -0.706 -2.253
C -0.169 -0.278 0.171
C -2.405 -1.033 1.718
C -0.327 0.190 1.479
C -2.250 -1.491 0.412
H -1.063 -1.472 -1.372
C -1.151 -1.120 -0.353
H -3.328 -1.618 3.569

### C=CC[C@@H](CO)CCOC, C8H16O2

Vibrational wavenumbers, cm⁻¹: 40, 73, 87, 114, 140, 166, 205, 238, 256, 276, 298, 332, 407, 444, 539, 555, 597, 664, 816, 847, 893, 929, 939, 963, 994, 1028, 1039, 1077, 1098, 1117, 1123, 1161, 1163, 1189, 1204, 1220, 1246, 1286, 1303, 1322, 1335, 1364, 1388, 1412, 1419, 1428, 1461, 1469, 1476, 1483, 1487, 1501, 1511, 1515, 1527, 1694, 2986, 2988, 3004, 3008, 3018, 3029, 3036, 3040, 3070, 3071, 3108, 3140, 3147, 3154, 3239, 3706
Zero-point energy: 614 kJ/mol
Entropy at 298.15 K (vibrations below 60 cm^-1 counted as 60): 448.3 J/(mol K)
Rotational constants (GHz): 2.702, 0.643, 0.567

26
C=CC[C@@H](CO)CCOC C8H16O2
C -2.488 -1.148 2.585
H 0.030 -0.633 2.169
H 2.789 3.193 -1.920
H 1.059 0.697 0.306
H -1.358 0.230 -1.460
H 1.198 -1.798 0.233
C 2.174 1.199 -2.131
H -0.431 1.728 -1.495
C 0.245 -1.275 0.117
H -0.345 -1.857 -0.597
H -3.530 -0.897 2.416
O -1.819 -1.032 1.346
C 2.214 2.376 -1.509
C 0.539 0.114 -0.460
O -1.429 1.441 0.224
H 1.678 2.567 -0.590
H 0.859 -0.422 -2.519
C -0.716 0.890 -0.863
H -2.064 -0.463 3.325
H 2.732 1.089 -3.055
H 2.199 -0.808 -1.482
C -0.437 -1.335 1.468
H -2.418 -2.169 2.967
H -0.340 -2.343 1.885
C 1.449 -0.036 -1.679
H -1.790 0.691 0.714

### O=C(CCl)/N=C/Oc1ccccc1, C9H8ClNO2

Vibrational wavenumbers, cm⁻¹: 10, 22, 44, 72, 87, 183, 218, 251, 259, 398, 416, 452, 495, 499, 596, 623, 668, 693, 704, 780, 805, 821, 841, 920, 950, 980, 982, 1005, 1017, 1021, 1043, 1094, 1148, 1173, 1174, 1195, 1243, 1290, 1322, 1335, 1347, 1399, 1469, 1491, 1528, 1639, 1650, 1690, 1758, 3103, 3150, 3186, 3189, 3198, 3207, 3214, 3218
Zero-point energy: 408 kJ/mol
Entropy at 298.15 K (vibrations below 60 cm^-1 counted as 60): 462.3 J/(mol K)
Rotational constants (GHz): 1.241, 0.382, 0.330

21
O=C(CCl)/N=C/Oc1ccccc1 C9H8ClNO2
O 2.954 -0.297 2.429
H 0.110 -0.147 3.538
C 0.076 -0.003 -1.418
H -3.259 -0.380 -1.183
H 1.454 -1.056 4.291
H 1.118 1.714 -2.143
Cl 0.022 -2.434 3.024
C -1.133 -0.616 -1.141
N 1.117 -0.371 1.029
C 0.868 -0.912 3.392
H -0.988 2.963 -2.602
C 0.152 1.275 -1.940
H 2.655 -1.386 0.044
C -2.307 0.083 -1.396
C 1.780 -0.522 2.252
C 1.720 -0.833 0.015
H -1.149 -1.613 -0.724
C -2.257 1.371 -1.922
C -1.030 1.964 -2.193
H -3.173 1.909 -2.118
O 1.271 -0.712 -1.233